Conformers of C=C[C@H](CC)C[C@@H](C=C)Oc1ccccc1 (calculated, gas phase, atoms numbered as in the SMILES, hydrogens last, machine-learned potential, ±0.1 kcal/mol)

{"conformer": "1", "shape": "C1-C2-C3-C4 -123°; C2-C3-C4-C5 -64°; C2-C3-C6-C7 -64°; C3-C6-C7-C8 -180°; C6-C7-C8-C9 -107°", "energy_above_the_lowest_kcal_per_mol": 0.00}
{"conformer": "2", "shape": "C1-C2-C3-C4 21°; C2-C3-C4-C5 67°; C2-C3-C6-C7 -51°; C3-C6-C7-C8 -176°; C6-C7-C8-C9 -106°", "energy_above_the_lowest_kcal_per_mol": 0.67}
{"conformer": "3", "shape": "C1-C2-C3-C4 -115°; C2-C3-C4-C5 -63°; C2-C3-C6-C7 -65°; C3-C6-C7-C8 177°; C6-C7-C8-C9 -123°", "energy_above_the_lowest_kcal_per_mol": 0.88}
{"conformer": "4", "shape": "C1-C2-C3-C4 -122°; C2-C3-C4-C5 63°; C2-C3-C6-C7 -175°; C3-C6-C7-C8 65°; C6-C7-C8-C9 119°", "energy_above_the_lowest_kcal_per_mol": 1.80}
{"conformer": "5", "shape": "C1-C2-C3-C4 -115°; C2-C3-C4-C5 178°; C2-C3-C6-C7 -140°; C3-C6-C7-C8 70°; C6-C7-C8-C9 -109°", "energy_above_the_lowest_kcal_per_mol": 2.38}